Computed reaction thermochemistry (isolated molecules, 298.15 K, from a machine-learned potential, ±0.03 eV)

| reaction | type | reaction enthalpy (eV) | ΔG (eV) | log10 K |
| --- | --- | --- | --- | --- |
| CC(=O)NCC(=O)OCC=O + ClCl → CC(=O)NC(Cl)C(=O)OCC=O + Cl | chlorination of a saturated carbon | -1.167 | -1.134 | 19.2 |
| CC(=O)NCC(=O)OCC=O + ClCl → CC(=O)NCC(=O)OC(Cl)C=O + Cl | chlorination of a saturated carbon | -1.108 | -1.078 | 18.2 |
| CC(=O)NCC(=O)OCC=O + CO → COC(O)COC(=O)CNC(C)=O | addition of methanol to the carbonyl group | -0.591 | -0.010 | 0.2 |
| CC(=O)NCC(=O)OCC=O + C → CC=O + COC(=O)CNC(C)=O | exchange of groups with methane | 0.066 | -0.054 | 0.9 |
| CC(=O)NCC(=O)OCCN + C → CC + NCCOC(=O)CNC=O | exchange of groups with methane | 0.423 | 0.410 | -6.9 |
| CC(=O)NCC(=O)OCCN + O → CC(=O)NCC(=O)O + NCCO | hydrolysis of the C(=O)-O bond | 0.140 | 0.040 | -0.7 |
| CC(=O)NCC(=O)OCCN + C → CC(=O)OCCN + CNC(C)=O | exchange of groups with methane | 0.190 | -0.013 | 0.2 |
| CC(=O)NCC(=O)OCCN + ClCl → CC(=O)NC(Cl)C(=O)OCCN + Cl | chlorination of a saturated carbon | -1.190 | -1.200 | 20.3 |
| CC(=O)NCC(=O)OCF + C → CC + O=CNCC(=O)OCF | exchange of groups with methane | 0.393 | 0.383 | -6.5 |
| CC(=O)NCC(=O)OCF + O → CC(=O)NCC(=O)O + OCF | hydrolysis of the C(=O)-O bond | -0.022 | -0.078 | 1.3 |
| CC(=O)NCC(=O)OCF + ClCl → CC(=O)NC(Cl)C(=O)OCF + Cl | chlorination of a saturated carbon | -1.145 | -1.112 | 18.8 |
| CC(=O)NCC(=O)OCF + ClCl → CC(=O)NCC(=O)OC(F)Cl + Cl | chlorination of a saturated carbon | -1.202 | -1.158 | 19.6 |